# Calculated reaction energies (isolated molecules, 298.15 K, ±0.5 to 1 kcal/mol)

reaction: type | reaction enthalpy (kcal/mol) | ΔG (kcal/mol)
CC(C)(C#N)CBr + O -> CC(C)(CBr)C(N)=O: addition of water to the C≡N bond | -18.2 | -6.6
CC(C)(C#N)CBr + ClCl -> CC(C#N)(CCl)CBr + Cl: chlorination of a saturated carbon | -26.4 | -25.7
CC(C)(C#N)CBr + Cl -> CC(C)(C#N)CCl + Br: exchange of bromine for chlorine | 2.0 | 2.0
CC(C)(C#N)CBr + N -> CC(C)(C#N)CN + Br: exchange of bromine for amino | 3.0 | 3.6
CC(C)(C#N)CBr + ClCl -> CC(C)(C#N)C(Cl)Br + Cl: chlorination of a saturated carbon | -24.4 | -23.7
CC(C)(C#N)CBr + C -> CC + CC(C#N)CBr: exchange of groups with methane | 5.1 | 3.8
CN(C)CC=Cc1cccc(C(N)=O)c1 + O[N+](=O)[O-] -> CN(C)CC=Cc1cc(C(N)=O)cc([N+](=O)[O-])c1 + O: nitration of the aromatic ring with nitric acid | -29.6 | -27.9
CN(C)CC=Cc1cccc(C(N)=O)c1 + [H][H] -> CN(C)CCCc1cccc(C(N)=O)c1: hydrogenation of the C=C bond | -27.6 | -18.0
CN(C)CC=Cc1cccc(C(N)=O)c1 + Cl -> CN(C)CCC(Cl)c1cccc(C(N)=O)c1: addition of hydrogen chloride to the C=C bond | -13.9 | -2.2
CN(C)CC=Cc1cccc(C(N)=O)c1 + C=CC=C -> CN(C)CC1CC=CCC1c1cccc(C(N)=O)c1: Diels-Alder reaction with 1,3-butadiene | -37.3 | -21.3
CN(C)CC=Cc1cccc(C(N)=O)c1 + BrBr -> CN(C)CC(Br)C(Br)c1cccc(C(N)=O)c1: addition of bromine to the C=C bond | -25.6 | -13.1
CN(C)CC=Cc1cccc(C(N)=O)c1 + C -> CC=Cc1cccc(C(N)=O)c1 + CN(C)C: exchange of groups with methane | 3.8 | 1.9
CN(C)CC=Cc1cccc(C(N)=O)c1 + ClCl -> CN(C)C(Cl)C=Cc1cccc(C(N)=O)c1 + Cl: chlorination of a saturated carbon | -34.7 | -33.9
CN(C)CC=Cc1cccc(C(N)=O)c1 + ClCl -> CN(CCl)CC=Cc1cccc(C(N)=O)c1 + Cl: chlorination of a saturated carbon | -34.8 | -33.7
C#CCCCC=O + C -> C#CC + CCCC=O: exchange of groups with methane | 2.9 | 1.3
C#CCCCC=O + [H][H] -> C=CCCCC=O: hydrogenation of the C#C bond to C=C | -39.5 | -30.7
C#CCCCC=O + CO -> C#CCCCC(O)OC: addition of methanol to the carbonyl group | -11.0 | 1.7
C#CCCCC=O + O -> C#CCCCC(O)O: hydration of the carbonyl group | -6.2 | 5.2
C#CCCCC=O + C -> C#CCCCC + C=O: exchange of groups with methane | 11.5 | 10.0
C#CCCCC=O + ClCl -> C#CCCC(Cl)C=O + Cl: chlorination of a saturated carbon | -28.1 | -27.8
C#CCCCC=O + CN -> C#CCCCC=NC + O: imine formation with methylamine | -4.7 | -3.2
C#CCCCC=O + [H][H] -> C#CCCCCO: hydrogenation of the C=O bond | -16.0 | -6.8
COC(=O)CC#CCF + [H][H] -> COC(=O)CC=CCF: hydrogenation of the C#C bond to C=C | -43.6 | -34.3
COC(=O)CC#CCF + ClCl -> COC(=O)C(Cl)C#CCF + Cl: chlorination of a saturated carbon | -22.1 | -21.7
COC(=O)CC#CCF + C -> CCC#CCF + COC=O: exchange of groups with methane | 6.5 | 4.4
COC(=O)CC#CCF + ClCl -> O=C(CC#CCF)OCCl + Cl: chlorination of a saturated carbon | -26.2 | -25.6
COC(=O)CC#CCF + O -> CO + O=C(O)CC#CCF: hydrolysis of the C(=O)-O bond | 5.2 | 3.9
COC(=O)CC#CCF + C -> CC#CCF + COC(C)=O: exchange of groups with methane | -1.1 | -4.1
NN1CCN(Br)CC1 + ClCl -> NN1CCN(Br)CC1Cl + Cl: chlorination of a saturated carbon | -31.1 | -30.4
NN1CCN(Br)CC1 + ClCl -> NN1CCN(Br)C(Cl)C1 + Cl: chlorination of a saturated carbon | -28.9 | -28.4
N#CC(N)(CC1CCC1)c1ccc(F)cc1 + ClCl -> N#CC(N)(CC1CC(Cl)C1)c1ccc(F)cc1 + Cl: chlorination of a saturated carbon | -31.1 | -30.5
N#CC(N)(CC1CCC1)c1ccc(F)cc1 + [H][H] -> CCCCCC(N)(C#N)c1ccc(F)cc1: opening of the four-membered ring with hydrogen | -33.2 | -26.1
N#CC(N)(CC1CCC1)c1ccc(F)cc1 + O[N+](=O)[O-] -> N#CC(N)(CC1CCC1)c1ccc(F)cc1[N+](=O)[O-] + O: nitration of the aromatic ring with nitric acid | -22.0 | -20.1
N#CC(N)(CC1CCC1)c1ccc(F)cc1 + ClCl -> N#CC(N)(CC1CCC1)c1ccc(F)c(Cl)c1 + Cl: chlorination of the aromatic ring | -26.3 | -25.5
N#CC(N)(CC1CCC1)c1ccc(F)cc1 + O[N+](=O)[O-] -> N#CC(N)(CC1CCC1)c1ccc(F)c([N+](=O)[O-])c1 + O: nitration of the aromatic ring with nitric acid | -22.1 | -20.5
N#CC(N)(CC1CCC1)c1ccc(F)cc1 + ClCl -> N#CC(N)(c1ccc(F)cc1)C(Cl)C1CCC1 + Cl: chlorination of a saturated carbon | -29.1 | -28.1
N#CC(N)(CC1CCC1)c1ccc(F)cc1 + O -> NC(=O)C(N)(CC1CCC1)c1ccc(F)cc1: addition of water to the C≡N bond | -18.7 | -7.0
N#CC(N)(CC1CCC1)c1ccc(F)cc1 + C -> Cc1ccc(F)cc1 + N#CC(N)CC1CCC1: exchange of groups with methane | 5.0 | 1.0
NC(C(=O)O)C(=O)NCCl + C -> CC(=O)O + NCC(=O)NCCl: exchange of groups with methane | 5.3 | 1.4
NC(C(=O)O)C(=O)NCCl + CN -> CNC(=O)C(N)C(=O)NCCl + O: condensation of the acid with methylamine | -10.0 | -9.7
NC(C(=O)O)C(=O)NCCl + O -> NC(C(=O)O)C(=O)NCO + Cl: exchange of chlorine for hydroxyl | 1.0 | 1.7
NC(C(=O)O)C(=O)NCCl -> NCC(=O)NCCl + O=C=O: loss of carbon dioxide | -3.8 | -15.7
NC(C(=O)O)C(=O)NCCl + ClCl -> NC(C(=O)O)C(=O)NC(Cl)Cl + Cl: chlorination of a saturated carbon | -21.7 | -21.8
NC(C(=O)O)C(=O)NCCl + C -> CC(=O)NCCl + NCC(=O)O: exchange of groups with methane | 8.7 | 4.9
NC(C(=O)O)C(=O)NCCl + ClCl -> NC(Cl)(C(=O)O)C(=O)NCCl + Cl: chlorination of a saturated carbon | -25.9 | -25.0
NC(C(=O)O)C(=O)NCCl + CO -> COC(=O)C(N)C(=O)NCCl + O: esterification with methanol | -1.8 | -1.3
NC(=O)c1cc(C2CC2)ccn1 + ClCl -> NC(=O)c1cc(C2(Cl)CC2)ccn1 + Cl: chlorination of a saturated carbon | -26.2 | -25.6
NC(=O)c1cc(C2CC2)ccn1 + [H][H] -> CC(C)c1ccnc(C(N)=O)c1: opening of the three-membered ring with hydrogen | -36.1 | -28.3
NC(=O)c1cc(C2CC2)ccn1 + O -> N + O=C(O)c1cc(C2CC2)ccn1: hydrolysis of the C(=O)-N bond | 3.2 | 3.7
NC(=O)c1cc(C2CC2)ccn1 + [H][H] -> CCCc1ccnc(C(N)=O)c1: opening of the three-membered ring with hydrogen | -35.1 | -27.7
NC(=O)c1cc(C2CC2)ccn1 + ClCl -> NC(=O)c1cc(C2CC2Cl)ccn1 + Cl: chlorination of a saturated carbon | -27.5 | -26.9
NC(=O)c1cc(C2CC2)ccn1 + ClCl -> NC(=O)c1cc(C2CC2)cc(Cl)n1 + Cl: chlorination of the aromatic ring | -30.7 | -30.2
NC(=O)c1cc(C2CC2)ccn1 + ClCl -> NC(=O)c1nccc(C2CC2)c1Cl + Cl: chlorination of the aromatic ring | -21.0 | -20.3
NC(=O)c1cc(C2CC2)ccn1 + O[N+](=O)[O-] -> NC(=O)c1nccc(C2CC2)c1[N+](=O)[O-] + O: nitration of the aromatic ring with nitric acid | -19.9 | -18.4
CC(C#N)OC(F)(F)F + C -> CC#N + CCOC(F)(F)F: exchange of groups with methane | -3.9 | -5.5
CC(C#N)OC(F)(F)F + C -> C#N + CC(C)OC(F)(F)F: exchange of groups with methane | 0.7 | 0.3
CC(C#N)OC(F)(F)F + ClCl -> N#CC(CCl)OC(F)(F)F + Cl: chlorination of a saturated carbon | -24.2 | -23.7
CC(C#N)OC(F)(F)F + O -> CC(OC(F)(F)F)C(N)=O: addition of water to the C≡N bond | -23.8 | -12.5
CC(C#N)OC(F)(F)F + ClCl -> CC(Cl)(C#N)OC(F)(F)F + Cl: chlorination of a saturated carbon | -22.9 | -21.7
COC(=O)c1cccc(C(N)=O)c1 + O[N+](=O)[O-] -> COC(=O)c1ccc([N+](=O)[O-])c(C(N)=O)c1 + O: nitration of the aromatic ring with nitric acid | -23.2 | -21.7
COC(=O)c1cccc(C(N)=O)c1 + ClCl -> COC(=O)c1cc(C(N)=O)ccc1Cl + Cl: chlorination of the aromatic ring | -23.9 | -23.4
COC(=O)c1cccc(C(N)=O)c1 + ClCl -> NC(=O)c1cccc(C(=O)OCCl)c1 + Cl: chlorination of a saturated carbon | -27.9 | -27.0
COC(=O)c1cccc(C(N)=O)c1 + O[N+](=O)[O-] -> COC(=O)c1cc(C(N)=O)cc([N+](=O)[O-])c1 + O: nitration of the aromatic ring with nitric acid | -28.3 | -26.9
COC(=O)c1cccc(C(N)=O)c1 + C -> COC=O + Cc1cccc(C(N)=O)c1: exchange of groups with methane | 9.9 | 7.0
COC(=O)c1cccc(C(N)=O)c1 + O -> COC(=O)c1cccc(C(=O)O)c1 + N: hydrolysis of the C(=O)-N bond | 0.4 | 0.5
COC(=O)c1cccc(C(N)=O)c1 + ClCl -> COC(=O)c1cc(Cl)cc(C(N)=O)c1 + Cl: chlorination of the aromatic ring | -28.4 | -27.9
COC(=O)c1cccc(C(N)=O)c1 + C -> COC(=O)c1cccc(C)c1 + NC=O: exchange of groups with methane | 8.2 | 5.0
CP(C)C[Si](C)(C)C1OC1N + O -> CP(C)C[Si](C)(C)C(O)C(N)O: opening of the epoxide with water | -23.0 | -11.3
CP(C)C[Si](C)(C)C1OC1N + ClCl -> CP(C)C[Si](C)(C)C1OC1(N)Cl + Cl: chlorination of a saturated carbon | -31.6 | -30.3
CP(C)C[Si](C)(C)C1OC1N + ClCl -> CP(CCl)C[Si](C)(C)C1OC1N + Cl: chlorination of a saturated carbon | -28.9 | -27.8